## Calculated geometry and vibrations of C=CC[C@H](C=C)OC/C=C/F, C9H13FO (isolated molecules, Å, at the energy minimum)

24
C=CC[C@H](C=C)OC/C=C/F C9H13FO
H -0.4083 -2.0646 3.1686
C -0.2018 -1.5726 2.2298
H 0.9488 1.4555 1.3108
H 2.4018 -1.2984 -0.9871
H -1.0707 -0.9535 -1.7741
C -0.5292 3.6556 -0.5073
H -1.1450 4.0761 0.2776
C 0.6393 -2.2258 -1.7715
H 0.2884 -2.9999 -2.4408
C -0.0361 1.6315 0.8715
C -0.6453 0.2622 0.5784
H -0.6463 2.1378 1.6216
O 0.2472 -0.4137 -0.2872
H -1.6742 -0.1026 2.4884
C 1.9402 -2.0377 -1.6206
H -1.6023 0.4141 0.0605
H 0.5846 -1.9763 1.6068
F 2.8303 -2.7949 -2.2870
C -0.3861 -1.4164 -1.0528
H -0.4233 4.2301 -1.4160
C -0.8916 -0.4995 1.8509
H -0.9849 -2.0685 -0.4074
C 0.0776 2.4794 -0.3553
H 0.6869 2.0819 -1.1579

Frequencies (harmonic, cm-1): 24, 59, 77, 97, 106, 127, 176, 217, 251, 280, 300, 355, 360, 419, 489, 590, 633, 684, 695, 807, 862, 935, 938, 939, 952, 961, 984, 1020, 1024, 1030, 1050, 1058, 1122, 1154, 1177, 1191, 1260, 1271, 1281, 1289, 1314, 1322, 1331, 1368, 1384, 1442, 1446, 1457, 1478, 1519, 1690, 1694, 1739, 2977, 2987, 3021, 3036, 3089, 3140, 3147, 3158, 3169, 3193, 3234, 3245, 3248
Zero-point energy: 125.9 kcal/mol
Entropy at 298.15 K (vibrations below 60 cm^-1 counted as 60): 465.7 J/(mol K)
Rotational constants (GHz): 1.375, 0.574, 0.451